Conformers, computed (isolated molecules, atoms numbered as in the SMILES, hydrogens last, machine-learned potential, ±0.1 kcal/mol)

**CC(=O)Nn1ccc(=O)cc1**

| conformer | shape | ΔE (kcal/mol) |
| --- | --- | --- |
| 1 | C1-C2-N4-N5 -2°; C2-N4-N5-C6 -87° | 0.00 |
| 2 | C1-C2-N4-N5 175°; C2-N4-N5-C6 96° | 0.55 |

19
CC(=O)Nn1ccc(=O)cc1 conformer 1, 0.00 kcal/mol
C -0.326 2.196 0.860
C 0.273 1.355 1.954
O 0.517 1.749 3.070
N 0.555 0.043 1.621
N 0.282 -0.500 0.389
C -0.951 -1.053 0.139
C -1.261 -1.560 -1.072
C -0.305 -1.544 -2.177
O -0.561 -1.991 -3.289
C 0.984 -0.946 -1.836
C 1.232 -0.457 -0.602
H 0.329 2.228 -0.009
H -1.280 1.784 0.534
H -0.472 3.196 1.251
H 0.936 -0.559 2.334
H -1.628 -1.043 0.980
H -2.236 -1.991 -1.243
H 1.747 -0.900 -2.597
H 2.168 -0.006 -0.309

19
CC(=O)Nn1ccc(=O)cc1 conformer 2, 0.55 kcal/mol
C 0.092 0.977 -3.231
C -0.170 0.925 -1.750
O -0.661 1.828 -1.118
N 0.190 -0.270 -1.155
N 0.101 -0.414 0.208
C -1.017 -0.996 0.750
C -1.168 -1.115 2.085
C -0.161 -0.614 3.016
O -0.259 -0.726 4.234
C 0.973 0.039 2.367
C 1.064 0.127 1.024
H 0.439 0.030 -3.638
H -0.827 1.270 -3.731
H 0.837 1.746 -3.422
H 0.737 -0.955 -1.648
H -1.740 -1.343 0.027
H -2.052 -1.584 2.489
H 1.746 0.463 2.988
H 1.877 0.613 0.506

**O=c1ccn(CCO)cc1**

| conformer | shape | ΔE (kcal/mol) |
| --- | --- | --- |
| 1 | C4-N5-C6-C7 92°; N5-C6-C7-O8 -62°; C6-C7-O8-H17 73° | 0.00 |
| 2 | C4-N5-C6-C7 89°; N5-C6-C7-O8 68°; C6-C7-O8-H17 -167° | 0.53 |
| 3 | C4-N5-C6-C7 87°; N5-C6-C7-O8 -180°; C6-C7-O8-H17 -180° | 1.21 |
| 4 | C4-N5-C6-C7 85°; N5-C6-C7-O8 -177°; C6-C7-O8-H17 -77° | 1.83 |
| 5 | C4-N5-C6-C7 -88°; N5-C6-C7-O8 64°; C6-C7-O8-H17 81° | 1.95 |

19
O=c1ccn(CCO)cc1 conformer 1, 0.00 kcal/mol
O 0.045 -1.715 3.477
C 0.023 -1.032 2.456
C 1.225 -0.565 1.778
C 1.159 0.186 0.654
N -0.033 0.558 0.091
C -0.068 1.229 -1.199
C -0.209 0.240 -2.345
O 0.891 -0.642 -2.417
C -1.196 0.143 0.682
C -1.212 -0.608 1.807
H 2.186 -0.825 2.194
H 2.039 0.534 0.134
H -0.899 1.934 -1.206
H 0.858 1.789 -1.313
H -1.151 -0.309 -2.248
H -0.232 0.786 -3.287
H 0.828 -1.269 -1.693
H -2.102 0.466 0.188
H -2.152 -0.900 2.247

19
O=c1ccn(CCO)cc1 conformer 2, 0.53 kcal/mol
O -2.018 -3.399 0.214
C -1.264 -2.428 0.180
C -0.434 -2.104 -0.974
C 0.385 -1.027 -0.973
N 0.494 -0.188 0.101
C 1.308 1.012 0.013
C 0.536 2.211 -0.492
O -0.407 2.553 0.507
C -0.269 -0.435 1.210
C -1.109 -1.493 1.286
H -0.476 -2.750 -1.837
H 1.009 -0.775 -1.820
H 1.704 1.233 1.004
H 2.148 0.809 -0.649
H 0.042 1.958 -1.434
H 1.235 3.032 -0.673
H -1.041 3.171 0.141
H -0.155 0.279 2.012
H -1.686 -1.659 2.183

19
O=c1ccn(CCO)cc1 conformer 3, 1.21 kcal/mol
O -2.608 0.525 3.067
C -1.836 0.511 2.111
C -0.406 0.765 2.235
C 0.413 0.731 1.159
N -0.045 0.473 -0.104
C 0.884 0.325 -1.210
C 1.376 -1.104 -1.337
O 2.265 -1.121 -2.437
C -1.379 0.227 -0.282
C -2.262 0.243 0.743
H -0.006 0.990 3.211
H 1.476 0.916 1.232
H 0.390 0.627 -2.131
H 1.730 0.992 -1.052
H 0.524 -1.771 -1.497
H 1.874 -1.404 -0.411
H 2.596 -2.013 -2.554
H -1.677 0.029 -1.302
H -3.309 0.058 0.557

19
O=c1ccn(CCO)cc1 conformer 4, 1.83 kcal/mol
O -1.615 3.281 1.758
C -1.090 2.248 1.348
C -1.789 0.971 1.276
C -1.176 -0.145 0.817
N 0.129 -0.148 0.407
C 0.704 -1.336 -0.200
C 0.422 -1.396 -1.696
O 0.926 -2.587 -2.265
C 0.833 1.025 0.445
C 0.292 2.181 0.891
H -2.816 0.927 1.603
H -1.680 -1.099 0.754
H 1.779 -1.332 -0.016
H 0.290 -2.219 0.284
H 0.826 -0.506 -2.187
H -0.654 -1.403 -1.861
H 1.875 -2.501 -2.375
H 1.856 0.958 0.101
H 0.887 3.081 0.916

**C=CCN1C(=O)CC(=O)NC1=O**

| conformer | shape | ΔE (kcal/mol) |
| --- | --- | --- |
| 1 | C1-C2-C3-N4 113°; C2-C3-N4-C5 84° | 0.00 |
| 2 | C1-C2-C3-N4 2°; C2-C3-N4-C5 88° | 0.54 |

**CC(=O)ON1C(=O)CC(=O)NC1=O**

| conformer | shape | ΔE (kcal/mol) |
| --- | --- | --- |
| 1 | C1-C2-O4-N5 180°; C2-O4-N5-C6 -80° | 0.00 |
| 2 | C1-C2-O4-N5 1°; C2-O4-N5-C6 92° | 6.51 |

19
CC(=O)ON1C(=O)CC(=O)NC1=O conformer 1, 0.00 kcal/mol
C -1.476 1.376 -2.780
C -0.808 1.098 -1.477
O -0.386 1.867 -0.673
O -0.740 -0.282 -1.293
N -0.125 -0.604 -0.107
C 1.270 -0.565 -0.118
O 1.888 -0.320 -1.118
C 1.911 -0.929 1.194
C 1.063 -0.816 2.434
O 1.520 -0.877 3.547
N -0.293 -0.659 2.223
C -0.948 -0.476 1.020
O -2.123 -0.251 0.942
H -0.954 0.851 -3.577
H -2.498 1.006 -2.743
H -1.470 2.444 -2.959
H 2.802 -0.321 1.322
H 2.243 -1.967 1.120
H -0.876 -0.574 3.042

19
CC(=O)ON1C(=O)CC(=O)NC1=O conformer 2, 6.51 kcal/mol
C 1.924 0.385 -1.460
C 2.175 1.307 -0.308
O 3.110 2.022 -0.154
O 1.210 1.343 0.708
N 0.131 0.509 0.539
C 0.226 -0.764 1.096
O 1.273 -1.198 1.496
C -1.072 -1.523 1.175
C -2.240 -0.999 0.381
O -3.258 -1.624 0.225
N -2.087 0.267 -0.151
C -0.964 1.073 -0.120
O -0.918 2.150 -0.647
H 2.757 0.489 -2.145
H 0.999 0.653 -1.968
H 1.861 -0.645 -1.116
H -1.370 -1.532 2.225
H -0.891 -2.557 0.893
H -2.867 0.644 -0.669

**COC(=O)N1C(=O)CC(=O)NC1=O**

| conformer | shape | ΔE (kcal/mol) |
| --- | --- | --- |
| 1 | C1-O2-C3-O4 1°; O2-C3-N5-C6 -92° | 0.00 |
| 2 | C1-O2-C3-O4 1°; O2-C3-N5-C6 88° | 0.06 |
| 3 | C1-O2-C3-O4 179°; O2-C3-N5-C6 95° | 5.70 |

19
COC(=O)N1C(=O)CC(=O)NC1=O conformer 1, 0.00 kcal/mol
C 3.463 0.325 -0.107
O 2.103 -0.137 -0.023
C 1.211 0.832 -0.070
O 1.407 2.001 -0.183
N -0.120 0.265 0.030
C -0.765 -0.058 -1.157
O -0.204 0.062 -2.217
C -2.190 -0.526 -1.030
C -2.698 -0.843 0.351
O -3.764 -1.369 0.552
N -1.874 -0.470 1.395
C -0.607 0.075 1.318
O 0.040 0.357 2.293
H 3.609 0.868 -1.036
H 4.072 -0.570 -0.079
H 3.681 0.972 0.737
H -2.329 -1.398 -1.664
H -2.826 0.261 -1.440
H -2.210 -0.645 2.331

19
COC(=O)N1C(=O)CC(=O)NC1=O conformer 2, 0.06 kcal/mol
C -1.706 1.560 2.615
O -1.311 0.964 1.367
C -0.120 0.397 1.404
O 0.623 0.319 2.330
N 0.193 -0.141 0.094
C 0.813 0.714 -0.808
O 1.042 1.860 -0.515
C 1.151 0.130 -2.153
C 0.967 -1.353 -2.337
O 1.331 -1.940 -3.325
N 0.321 -2.011 -1.309
C -0.090 -1.488 -0.098
O -0.649 -2.148 0.738
H -2.685 1.984 2.433
H -0.993 2.331 2.893
H -1.747 0.799 3.389
H 0.527 0.633 -2.894
H 2.180 0.388 -2.392
H 0.152 -2.998 -1.430

19
COC(=O)N1C(=O)CC(=O)NC1=O conformer 3, 5.70 kcal/mol
C 1.466 0.611 -2.068
O 1.323 -0.813 -2.147
C 0.639 -1.460 -1.223
O 0.464 -2.634 -1.225
N 0.070 -0.628 -0.156
C -1.245 -0.205 -0.310
O -1.797 -0.296 -1.378
C -1.919 0.327 0.925
C -1.033 0.696 2.085
O -1.424 1.323 3.037
N 0.270 0.241 2.010
C 0.872 -0.422 0.959
O 2.025 -0.769 0.984
H 2.046 0.881 -2.943
H 2.009 0.889 -1.168
H 0.493 1.093 -2.110
H -2.599 -0.454 1.274
H -2.534 1.182 0.658
H 0.872 0.439 2.796

**COc1ccc(N2C(=O)CC(=O)NC2=O)cc1**

| conformer | shape | ΔE (kcal/mol) |
| --- | --- | --- |
| 1 | C1-O2-C3-C4 1°; C5-C6-N7-C8 -107° | 0.00 |
| 2 | C1-O2-C3-C4 -180°; C5-C6-N7-C8 -107° | 0.01 |